## Enthalpies of isomers, calculated (isolated molecules, 298.15 K)

### C13H17F3N3O2P (±0.3 kcal/mol)

isomer,enthalpy above the lowest of these (kcal/mol)
CC[C@@](C)(C#COC)O[C@@H]([P@@](C)c1cncnn1)C(F)(F)F,0.0
CC[C@@](C)(C#COC)O[C@H]([P@](C)c1cncnn1)C(F)(F)F,0.2
CC[C@@](C)(C#COC)O[C@@H]([P@](C)c1cncnn1)C(F)(F)F,0.5
CC[C@@](C)(C#COC)O[C@H]([P@@](C)c1cncnn1)C(F)(F)F,1.2

### C17H19NO2S2 (±0.9 kcal/mol)

isomer,enthalpy above the lowest of these (kcal/mol)
NC[C@@]1(OCc2ccc(O)cc2)CCSc2cc(S)ccc21,0.0
C[C@@H](c1ccccc1)c1cccc(S(=O)(=O)N[C@H]2CCS2)c1,8.9

### C10H19F (±0.2 kcal/mol)

isomer,enthalpy above the lowest of these (kcal/mol)
CC(C)C[C@@H]1[C@@H](C)CC[C@@H]1F,0.0
CC(C)C[C@H]1[C@H](C)CC[C@@H]1F,0.3
CC(C)C[C@@H]1[C@H](C)CC[C@H]1F,1.9
CC(C)C[C@@H]1[C@H](C)CC[C@@H]1F,2.2

### C5H8N2O2 (±0.19 kcal/mol)

isomer,enthalpy above the lowest of these (kcal/mol)
C=CC/C(=N\O)C(N)=O,0.0
C=CC/C(=N/O)C(N)=O,3.3